**Enthalpies of isomers, computed (gas phase, 298.15 K)**

C5H8N2O4 (±0.9 kJ/mol)

isomer                                 relative enthalpy (kJ/mol)
NC(=O)[C@@H]1CO[C@@H]([N+](=O)[O-])C1  0
NC(=O)[C@@H]1CO[C@H]([N+](=O)[O-])C1   5

C5H9BO5 (±2 kJ/mol)

isomer               relative enthalpy (kJ/mol)
O=C(CCO)CC(=O)B(O)O  0
COCC(=O)CC(=O)B(O)O  53

C14H12BN5O3 (±1.4 kJ/mol)

isomer                                   relative enthalpy (kJ/mol)
OB(O)c1n[nH]cc1/C=N/c1cc(Oc2cccnc2)ccn1  0
OB(O)c1n[nH]cc1/C=N\c1cc(Oc2cccnc2)ccn1  36

C15H26N2O4S2 (±4 kJ/mol)

isomer                                                              relative enthalpy (kJ/mol)
O=C[C@@H]1CS[C@@H]2CCO[C@H](NS(=O)(=O)[C@@H]3CCCNC3)C[C@H]2C1       0
CC(C)(C)[C@@H]1CCC[C@@H](OC(=O)[C@@]2([N+](=O)[O-])CCNCS2)[C@@H]1S  158

C14H15NO3 (±1.2 kJ/mol)

isomer                                      relative enthalpy (kJ/mol)
COc1ccc([C@@H]2C(=O)NC(=O)[C@H]2C2CC2)cc1   0
COc1ccc([C@@H]2C(=O)NC(=O)[C@@H]2C2CC2)cc1  5

C12H19NO2S (±3 kJ/mol)

isomer                           relative enthalpy (kJ/mol)
CCc1cccc(S(=O)(=O)NCC(C)C)c1     0
CC(C)(C)CNc1cccc(S(C)(=O)=O)c1   11
C[C@@]1(OCc2ccns2)CCC[C@@H]1CCO  67